Computed geometry (gas phase, Å, at the energy minimum)

44
C12H21F3N4O3S
H 3.34 0.69 -2.07
F -4.90 -0.97 -1.95
O 1.53 -0.87 -2.10
C -1.20 0.50 -0.20
C -3.85 -0.05 1.69
H -0.89 0.40 0.84
C 3.25 0.42 2.32
C 3.64 -1.61 1.27
C 0.95 -0.36 -1.15
N 1.61 0.19 -0.08
H 0.09 2.50 -0.51
C -3.02 0.92 2.51
O 4.05 -0.74 2.32
H -0.79 -1.60 -2.70
C -1.21 -0.72 -2.23
H -3.65 1.38 3.27
N 3.54 1.19 -1.22
H 3.03 2.07 -1.25
H -2.21 0.40 3.01
H 3.60 1.04 3.15
H -1.24 0.09 -2.97
C -2.65 -0.03 -0.37
F -3.76 0.51 -3.03
H 2.21 0.14 2.49
H 3.45 -1.57 -0.88
H 4.26 1.58 1.00
S -1.22 2.28 -0.68
H -4.29 -0.81 2.33
H 1.12 0.81 0.53
F -3.64 -1.57 -3.60
H -4.66 0.47 1.17
H 4.26 -2.50 1.34
N 3.33 1.19 1.10
H 4.86 -0.71 -0.24
N -0.42 -0.34 -1.07
H -3.34 0.81 -0.54
C 3.07 0.41 -0.10
O -3.09 -0.78 0.73
H -2.65 -1.97 -1.23
H 2.60 -1.90 1.43
C -3.72 -0.74 -2.55
C -2.58 -0.95 -1.60
H -2.61 1.72 1.89
C 3.81 -0.93 -0.08

Structure: CCO[C@H]1[C@H](S)N(C(=O)N[C@]2(N)CCOCN2)C[C@@H]1C(F)(F)F

44
C12H21F3N4O3S
N 0.59 0.07 -3.46
H -0.69 2.86 0.92
H 2.31 -1.63 -3.60
H 3.86 -2.57 -2.19
C 2.75 1.01 -2.64
H 2.36 1.98 -2.33
H -2.14 2.00 0.37
H 0.75 -0.94 -0.89
F -3.83 1.87 2.20
N -0.38 0.84 0.42
H 3.27 -1.57 -0.84
C -2.79 -1.97 1.96
H 3.01 1.06 -3.70
C -4.05 -2.39 1.25
H 3.80 0.67 -0.78
C 3.46 -1.60 -1.92
C -1.41 -0.09 2.29
H -3.95 -2.23 0.17
S 1.32 -0.30 2.27
H 0.99 0.11 -4.39
C -0.24 -0.28 1.31
C 0.29 1.03 -0.75
C 1.66 -0.06 -2.49
H -4.25 -3.44 1.42
N 1.09 -0.03 -1.14
H -0.34 -1.23 0.79
O -2.60 -0.58 1.73
O 0.20 2.08 -1.37
H 2.11 -0.21 1.20
H -1.22 -0.55 3.26
N 2.21 -1.40 -2.61
C 4.00 0.65 -1.86
H -2.87 -2.14 3.04
F -3.05 1.34 4.13
F -2.62 3.27 3.28
C -2.76 1.97 2.99
H 4.81 1.34 -2.07
C -1.22 1.91 0.95
H -0.69 1.76 3.03
H -4.90 -1.81 1.60
H -1.93 -2.54 1.59
C -1.49 1.43 2.38
H 0.14 0.96 -3.30
O 4.46 -0.64 -2.23

Structure: CCO[C@H]1[C@H](S)N(C(=O)N[C@@]2(N)CCOCN2)C[C@H]1C(F)(F)F